Bond lengths and angles (calculated, gas phase, atoms numbered as in the SMILES, hydrogens last):

Oc1ncccc1/C=N/[C@@H]1CCNCS1

| bond | length (Å) |
| --- | --- |
| O1-C2 | 1.330 |
| C2:N3 | 1.326 |
| N3:C4 | 1.334 |
| C4:C5 | 1.389 |
| C5:C6 | 1.385 |
| C6:C7 | 1.391 |
| C7-C8 | 1.455 |
| C8=N9 | 1.278 |
| N9-C10 | 1.443 |
| C10-C11 | 1.524 |
| C11-C12 | 1.529 |
| C12-N13 | 1.456 |
| N13-C14 | 1.433 |
| C14-S15 | 1.837 |
| C7:C2 | 1.417 |
| S15-C10 | 1.831 |

| angle | value (degrees) |
| --- | --- |
| O1-C2-N3 | 115.9 |
| O1-C2-C7 | 121.1 |
| N3-C2-C7 | 123.0 |
| C2-N3-C4 | 117.7 |
| N3-C4-C5 | 124.4 |
| C4-C5-C6 | 117.5 |
| C5-C6-C7 | 119.8 |
| C6-C7-C8 | 119.9 |
| C6-C7-C2 | 117.6 |
| C8-C7-C2 | 122.5 |
| C7-C8-N9 | 121.9 |
| C8-N9-C10 | 121.7 |
| N9-C10-C11 | 109.3 |
| N9-C10-S15 | 114.8 |

Oc1ncccc1/C=N\[C@@H]1CCNCS1

| bond | length (Å) |
| --- | --- |
| O1-C2 | 1.348 |
| C2:N3 | 1.320 |
| N3:C4 | 1.340 |
| C4:C5 | 1.383 |
| C5:C6 | 1.393 |
| C6:C7 | 1.389 |
| C7-C8 | 1.480 |
| C8=N9 | 1.276 |
| N9-C10 | 1.452 |
| C10-C11 | 1.527 |
| C11-C12 | 1.527 |
| C12-N13 | 1.460 |
| N13-C14 | 1.435 |
| C14-S15 | 1.837 |
| C7:C2 | 1.405 |
| S15-C10 | 1.821 |

| angle | value (degrees) |
| --- | --- |
| O1-C2-N3 | 117.3 |
| O1-C2-C7 | 117.9 |
| N3-C2-C7 | 124.9 |
| C2-N3-C4 | 117.4 |
| N3-C4-C5 | 123.2 |
| C4-C5-C6 | 118.3 |
| C5-C6-C7 | 119.8 |
| C6-C7-C8 | 124.2 |
| C6-C7-C2 | 116.4 |
| C8-C7-C2 | 119.3 |
| C7-C8-N9 | 129.1 |
| C8-N9-C10 | 120.6 |
| N9-C10-C11 | 108.6 |
| N9-C10-S15 | 110.2 |

Oc1nccnn1

| bond | length (Å) |
| --- | --- |
| O1-C2 | 1.333 |
| C2:N3 | 1.333 |
| N3:C4 | 1.321 |
| C4:C5 | 1.395 |
| C5:N6 | 1.326 |
| N6:N7 | 1.328 |
| N7:C2 | 1.332 |

| angle | value (degrees) |
| --- | --- |
| O1-C2-N3 | 115.9 |
| O1-C2-N7 | 116.5 |
| N3-C2-N7 | 127.6 |
| C2-N3-C4 | 113.6 |
| N3-C4-C5 | 121.4 |
| C4-C5-N6 | 121.3 |
| C5-N6-N7 | 118.2 |
| N6-N7-C2 | 118.0 |